Calculated vibrations (isolated molecules, harmonic)

**C[C@H](O)/C=C\c1ccc(Cl)cc1, C10H11ClO**

Harmonic vibrations (cm^-1): 36, 67, 73, 133, 166, 225, 255, 298, 322, 330, 347, 393, 418, 454, 488, 573, 615, 641, 692, 736, 773, 806, 843, 854, 898, 956, 969, 984, 1003, 1034, 1069, 1102, 1121, 1126, 1145, 1198, 1212, 1255, 1286, 1310, 1332, 1354, 1396, 1422, 1428, 1450, 1490, 1506, 1531, 1610, 1644, 1693, 3042, 3046, 3128, 3134, 3142, 3162, 3183, 3198, 3213, 3215, 3836
Zero-point energy: 486.7 kJ/mol
Entropy at 298.15 K (vibrations below 60 cm^-1 counted as 60): 449.7 J/(mol K)
Rotational constants (GHz): 1.940, 0.341, 0.315

**C[C@H](O)/C=C/c1ccncc1, C9H11NO**

Harmonic vibrations (cm^-1): 21, 71, 97, 106, 233, 256, 265, 323, 343, 383, 400, 441, 540, 555, 606, 678, 748, 815, 850, 872, 887, 903, 967, 978, 998, 1004, 1008, 1070, 1091, 1106, 1119, 1174, 1227, 1245, 1264, 1279, 1290, 1329, 1362, 1384, 1402, 1429, 1446, 1493, 1505, 1532, 1602, 1644, 1706, 3007, 3048, 3130, 3138, 3140, 3154, 3171, 3174, 3190, 3203, 3833
Zero-point energy: 479.9 kJ/mol
Entropy at 298.15 K (vibrations below 60 cm^-1 counted as 60): 424.6 J/(mol K)
Rotational constants (GHz): 3.407, 0.442, 0.423

**C[C@H](O)/C=C\c1ccncc1, C9H11NO**

Harmonic vibrations (cm^-1): 40, 76, 99, 163, 210, 236, 310, 327, 355, 388, 411, 472, 525, 586, 668, 691, 750, 773, 802, 851, 887, 901, 958, 983, 1004, 1006, 1008, 1069, 1090, 1098, 1116, 1146, 1216, 1240, 1244, 1285, 1287, 1353, 1360, 1397, 1427, 1436, 1450, 1491, 1506, 1530, 1596, 1644, 1694, 3046, 3047, 3129, 3135, 3145, 3164, 3173, 3175, 3193, 3209, 3838
Zero-point energy: 480.9 kJ/mol
Entropy at 298.15 K (vibrations below 60 cm^-1 counted as 60): 418.8 J/(mol K)
Rotational constants (GHz): 2.428, 0.595, 0.537